Bonds broken and formed (calculated, isolated molecules, 298.15 K, bond dissociation enthalpies in kcal/mol, from a machine-learned potential, ±0.5 kcal/mol)

C=CCCCOC=O + OO -> C=CO + O=COCCCO; broken C-C in C=CCCCOC=O 100.8, O-O in OO 50.1; formed C-O in C=CO 109.7, C-O in O=COCCCO 97.1; ΔH 150.9 - 206.8 = -55.9 kcal/mol